Reaction enthalpies from bond strengths, computed (gas phase, 298.15 K, bond dissociation enthalpies in kJ/mol, from a machine-learned potential, ±2 kJ/mol)

N=Cc1ccncc1 + hydrogen peroxide, OO → water, O + ON=Cc1ccncc1
Broken: H-N in N=Cc1ccncc1 384.3, O-O in hydrogen peroxide, OO 209.5
Formed: H-O in water, O 496.4, N-O in ON=Cc1ccncc1 265.8
ΔH = 593.8 - 762.2 = -168.4 kJ/mol

N#Cc1cccc(C=CCC2CC2)c1 + hydrogen, [H][H] → hydrogen cyanide, C#N + C(=Cc1ccccc1)CC1CC1
Broken: C-C in N#Cc1cccc(C=CCC2CC2)c1 559.7, H-H in hydrogen, [H][H] 435.4
Formed: C-H in hydrogen cyanide, C#N 528.3, C-H in C(=Cc1ccccc1)CC1CC1 470.4
ΔH = 995.1 - 998.7 = -3.6 kJ/mol